## Bond dissociation enthalpies (calculated, gas phase, 298.15 K, some bonds left out, from a machine-learned potential, ±0.019 eV)

### CC(CC=O)c1ccccc1

bond  radicals formed                             bond dissociation enthalpy (eV)
C-C   C[CH]c1ccccc1 + [CH2]C=O                    3.017
C-C   methyl radical, [CH3] + O=CC[CH]c1ccccc1    3.348
C-C   [CH2]C(C)c1ccccc1 + formyl radical, [CH]=O  3.629
C-H   C[C](CC=O)c1ccccc1 + hydrogen atom, [H]     3.777
C-H   CC(C[C]=O)c1ccccc1 + hydrogen atom, [H]     3.862
C-H   CC([CH]C=O)c1ccccc1 + hydrogen atom, [H]    3.934
C-C   C[CH]CC=O + phenyl radical, [c]1ccccc1      4.369
C-H   [CH2]C(CC=O)c1ccccc1 + hydrogen atom, [H]   4.407
C-H   CC(CC=O)c1[c]cccc1 + hydrogen atom, [H]     4.845
C-H   CC(CC=O)c1c[c]ccc1 + hydrogen atom, [H]     4.877
C-H   CC(CC=O)c1cc[c]cc1 + hydrogen atom, [H]     4.898

### CC(CC=O)c1ccco1

bond  radicals formed                            bond dissociation enthalpy (eV)
C-C   C[CH]c1ccco1 + [CH2]C=O                    2.926
C-C   methyl radical, [CH3] + O=CC[CH]c1ccco1    3.226
C-H   C[C](CC=O)c1ccco1 + hydrogen atom, [H]     3.611
C-C   [CH2]C(C)c1ccco1 + formyl radical, [CH]=O  3.691
C-H   CC(C[C]=O)c1ccco1 + hydrogen atom, [H]     3.865
C-H   CC([CH]C=O)c1ccco1 + hydrogen atom, [H]    3.976
C-H   [CH2]C(CC=O)c1ccco1 + hydrogen atom, [H]   4.459
C-C   C[CH]CC=O + [c]1ccco1                      4.810
C-H   CC(CC=O)c1cc[c]o1 + hydrogen atom, [H]     5.192
C-H   CC(CC=O)c1c[c]co1 + hydrogen atom, [H]     5.194
C-H   CC(CC=O)c1[c]cco1 + hydrogen atom, [H]     5.197

### CC(CC=O)c1cccs1

bond  radicals formed                            bond dissociation enthalpy (eV)
C-C   C[CH]c1cccs1 + [CH2]C=O                    2.899
C-C   methyl radical, [CH3] + O=CC[CH]c1cccs1    3.215
C-C   [CH2]C(C)c1cccs1 + formyl radical, [CH]=O  3.642
C-H   CC(C[C]=O)c1cccs1 + hydrogen atom, [H]     3.865
C-H   CC([CH]C=O)c1cccs1 + hydrogen atom, [H]    3.952
C-H   [CH2]C(CC=O)c1cccs1 + hydrogen atom, [H]   4.419
C-C   C[CH]CC=O + [c]1cccs1                      4.614
C-H   CC(CC=O)c1c[c]cs1 + hydrogen atom, [H]     5.001
C-H   CC(CC=O)c1[c]ccs1 + hydrogen atom, [H]     5.005
C-H   CC(CC=O)c1cc[c]s1 + hydrogen atom, [H]     5.097

### CC(CN)CC=O

bond  radicals formed                       bond dissociation enthalpy (eV)
C-C   C[CH]CC=O + [CH2]N                    3.543
C-C   C[CH]CN + [CH2]C=O                    3.588
C-C   [CH2]C(C)CN + formyl radical, [CH]=O  3.672
C-N   [CH2]C(C)CC=O + amino radical, [NH2]  3.759
C-H   CC(CN)C[C]=O + hydrogen atom, [H]     3.863
C-C   methyl radical, [CH3] + NC[CH]CC=O    3.896
C-H   CC([CH]C=O)CN + hydrogen atom, [H]    3.974
C-H   CC([CH]N)CC=O + hydrogen atom, [H]    4.046
C-H   C[C](CN)CC=O + hydrogen atom, [H]     4.213
N-H   CC(C[NH])CC=O + hydrogen atom, [H]    4.348

### CC(C[SiH3])CC=O

bond  radicals formed                            bond dissociation enthalpy (eV)
C-C   C[CH]C[SiH3] + [CH2]C=O                    3.426
C-C   [CH2]C(C)C[SiH3] + formyl radical, [CH]=O  3.641
C-C   C[CH]CC=O + [CH2][SiH3]                    3.673
C-Si  [CH2]C(C)CC=O + [SiH3]                     3.706
C-C   methyl radical, [CH3] + O=CC[CH]C[SiH3]    3.736
C-H   CC(C[SiH3])C[C]=O + hydrogen atom, [H]     3.864
C-H   CC([CH]C=O)C[SiH3] + hydrogen atom, [H]    3.934
Si-H  CC(C[SiH2])CC=O + hydrogen atom, [H]       4.004
C-H   C[C](C[SiH3])CC=O + hydrogen atom, [H]     4.134
C-H   CC([CH][SiH3])CC=O + hydrogen atom, [H]    4.242
C-H   [CH2]C(C[SiH3])CC=O + hydrogen atom, [H]   4.429

### CC(Cl)CC=O

bond  radicals formed                       bond dissociation enthalpy (eV)
C-C   C[CH]Cl + [CH2]C=O                    3.496
C-C   [CH2]C(C)Cl + formyl radical, [CH]=O  3.588
C-Cl  C[CH]CC=O + chlorine atom, [Cl]       3.664
C-C   methyl radical, [CH3] + O=CC[CH]Cl    3.873
C-H   CC(Cl)C[C]=O + hydrogen atom, [H]     3.879
C-H   CC(Cl)[CH]C=O + hydrogen atom, [H]    3.994
C-H   C[C](Cl)CC=O + hydrogen atom, [H]     4.187
C-H   [CH2]C(Cl)CC=O + hydrogen atom, [H]   4.431

### CC(F)CC=O

bond  radicals formed                      bond dissociation enthalpy (eV)
C-C   C[CH]F + [CH2]C=O                    3.633
C-C   [CH2]C(C)F + formyl radical, [CH]=O  3.649
C-H   CC(F)C[C]=O + hydrogen atom, [H]     3.888
C-H   CC(F)[CH]C=O + hydrogen atom, [H]    4.012
C-C   methyl radical, [CH3] + O=CC[CH]F    4.034
C-H   C[C](F)CC=O + hydrogen atom, [H]     4.276
C-H   [CH2]C(F)CC=O + hydrogen atom, [H]   4.477
C-F   C[CH]CC=O + fluorine atom, [F]       4.956

### CC(N)CC=O

bond  radicals formed                      bond dissociation enthalpy (eV)
C-C   C[CH]N + [CH2]C=O                    3.353
C-C   methyl radical, [CH3] + N[CH]CC=O    3.609
C-C   [CH2]C(C)N + formyl radical, [CH]=O  3.709
C-N   C[CH]CC=O + amino radical, [NH2]     3.785
C-H   CC(N)C[C]=O + hydrogen atom, [H]     3.883
C-H   C[C](N)CC=O + hydrogen atom, [H]     3.955
C-H   CC(N)[CH]C=O + hydrogen atom, [H]    4.022
N-H   CC([NH])CC=O + hydrogen atom, [H]    4.408
C-H   [CH2]C(N)CC=O + hydrogen atom, [H]   4.437